Computed geometry and vibrations (isolated molecules, Å, at the energy minimum):

**CC(C)[C@]12CCO[C@H]1CC[C@H](C(F)F)C2, C12H20F2O**

35
CC(C)[C@]12CCO[C@H]1CC[C@H](C(F)F)C2 C12H20F2O
C -0.057 2.420 -1.650
C -0.364 1.945 -0.232
C 0.668 2.532 0.728
C -0.502 0.409 -0.149
C -1.787 -0.060 -0.879
C -2.685 -0.575 0.240
O -1.790 -1.047 1.233
C -0.772 -0.054 1.311
C 0.434 -0.653 2.000
C 0.955 -1.888 1.260
C 0.772 -1.765 -0.261
C 1.840 -2.545 -0.980
F 1.593 -2.576 -2.320
F 3.062 -1.959 -0.825
C 0.736 -0.307 -0.709
H -0.763 2.024 -2.380
H 0.945 2.117 -1.955
H -0.100 3.508 -1.700
H -1.343 2.348 0.055
H 0.442 2.307 1.769
H 1.671 2.163 0.511
H 0.692 3.616 0.624
H -2.258 0.747 -1.437
H -1.561 -0.861 -1.583
H -3.302 0.233 0.651
H -3.333 -1.398 -0.051
H -1.162 0.795 1.889
H 0.180 -0.909 3.029
H 1.210 0.112 2.044
H 2.013 -2.019 1.496
H 0.432 -2.776 1.612
H -0.172 -2.240 -0.537
H 1.927 -3.577 -0.637
H 0.728 -0.253 -1.798
H 1.650 0.186 -0.372

Vibrational wavenumbers, cm⁻¹: 51, 82, 108, 117, 131, 145, 208, 228, 240, 249, 269, 297, 310, 338, 368, 380, 442, 456, 478, 504, 544, 596, 637, 671, 709, 756, 818, 861, 875, 907, 913, 931, 942, 962, 977, 988, 997, 1013, 1042, 1064, 1085, 1098, 1110, 1124, 1141, 1163, 1171, 1186, 1206, 1212, 1243, 1250, 1260, 1272, 1296, 1311, 1332, 1335, 1355, 1363, 1370, 1373, 1387, 1390, 1401, 1404, 1410, 1422, 1428, 1430, 1487, 1494, 1496, 1501, 1504, 1514, 1517, 1520, 1524, 2975, 2992, 2995, 3035, 3037, 3046, 3049, 3058, 3061, 3061, 3086, 3093, 3096, 3105, 3107, 3110, 3111, 3116, 3119, 3121
Zero-point energy: 8.435 eV
Entropy at 298.15 K (vibrations below 60 cm^-1 counted as 60): 492.6 J/(mol K)
Rotational constants (GHz): 0.774, 0.467, 0.412

**CC(C)[C@]12CCO[C@H]1CC[C@@H](C(F)F)C2, C12H20F2O**

35
CC(C)[C@]12CCO[C@H]1CC[C@@H](C(F)F)C2 C12H20F2O
C -0.279 0.758 2.718
C -0.796 0.789 1.280
C -2.323 0.858 1.306
C -0.289 -0.373 0.400
C -0.916 -1.732 0.742
C 0.143 -2.744 0.273
O 1.331 -2.002 -0.009
C 1.194 -0.723 0.599
C 2.178 0.239 -0.030
C 1.875 0.495 -1.500
C 0.431 0.955 -1.674
C 0.121 1.177 -3.130
F 0.938 2.132 -3.654
F -1.154 1.630 -3.287
C -0.529 -0.081 -1.092
H 0.798 0.901 2.778
H -0.523 -0.184 3.212
H -0.749 1.557 3.291
H -0.433 1.718 0.831
H -2.759 0.893 0.310
H -2.648 1.750 1.840
H -2.739 -0.006 1.826
H -1.876 -1.879 0.249
H -1.075 -1.819 1.817
H 0.350 -3.491 1.041
H -0.146 -3.263 -0.641
H 1.406 -0.818 1.670
H 2.134 1.181 0.526
H 3.187 -0.156 0.089
H 2.560 1.240 -1.901
H 2.025 -0.430 -2.062
H 0.292 1.923 -1.184
H 0.230 0.277 -3.738
H -1.560 0.236 -1.241
H -0.400 -1.010 -1.654

Vibrational wavenumbers, cm⁻¹: 60, 65, 71, 93, 142, 152, 188, 206, 228, 245, 272, 302, 312, 331, 371, 412, 419, 428, 481, 516, 544, 572, 607, 640, 721, 776, 809, 824, 886, 906, 917, 928, 949, 959, 976, 992, 1018, 1026, 1040, 1070, 1091, 1097, 1108, 1121, 1151, 1160, 1163, 1191, 1199, 1207, 1236, 1242, 1248, 1291, 1298, 1317, 1325, 1327, 1350, 1361, 1382, 1385, 1389, 1394, 1400, 1407, 1408, 1415, 1426, 1446, 1482, 1485, 1494, 1498, 1505, 1509, 1516, 1522, 1538, 3005, 3022, 3028, 3032, 3034, 3035, 3037, 3039, 3047, 3060, 3079, 3081, 3090, 3100, 3103, 3104, 3110, 3112, 3119, 3125
Zero-point energy: 8.425 eV
Entropy at 298.15 K (vibrations below 60 cm^-1 counted as 60): 501.7 J/(mol K)
Rotational constants (GHz): 0.832, 0.434, 0.375